Computed acidities (isolated molecules, 298.15 K, from a machine-learned potential, ±2 kJ/mol)

**NC(C(=O)NCC(=O)O)[N+](=O)[O-]**

| ion formed | atom | deprotonation enthalpy (kJ/mol) |
| --- | --- | --- |
| N[C-](C(=O)NCC(=O)O)[N+](=O)[O-] | C | 1357 |
| NC(C(=O)NCC(=O)[O-])[N+](=O)[O-] | O | 1358 |
| NC(C(=O)[N-]CC(=O)O)[N+](=O)[O-] | N | 1367 |
| NC(C(=O)N[CH-]C(=O)O)[N+](=O)[O-] | C | 1461 |

**Nc1ccc(CN=Cc2ccncc2)cc1**

| ion formed | atom | deprotonation enthalpy (kJ/mol) |
| --- | --- | --- |
| [NH-]c1ccc(CN=Cc2ccncc2)cc1 | N | 1513 |

**O=[N+]([O-])c1ccc(C=CO)cc1**

| ion formed | atom | deprotonation enthalpy (kJ/mol) |
| --- | --- | --- |
| O=[N+]([O-])c1ccc(C=C[O-])cc1 | O | 1359 |

**CS(=O)(=O)CCCCCC(N)=O**

| ion formed | atom | deprotonation enthalpy (kJ/mol) |
| --- | --- | --- |
| CS(=O)(=O)CCCCCC([NH-])=O | N | 1455 |
| CS(=O)(=O)[CH-]CCCCC(N)=O | C | 1488 |
| [CH2-]S(=O)(=O)CCCCCC(N)=O | C | 1493 |
| CS(=O)(=O)CCCC[CH-]C(N)=O | C | 1533 |

**C#CS**

| ion formed | atom | deprotonation enthalpy (kJ/mol) |
| --- | --- | --- |
| C#C[S-] | S | 1386 |
| [C-]#CS | C | 1553 |

**ClC1CCNC1**

| ion formed | atom | deprotonation enthalpy (kJ/mol) |
| --- | --- | --- |
| ClC1CC[N-]C1 | N | 1593 |

**NCS(=O)(=O)NCF**

| ion formed | atom | deprotonation enthalpy (kJ/mol) |
| --- | --- | --- |
| NCS(=O)(=O)[N-]CF | N | 1399 |
| N[CH-]S(=O)(=O)NCF | C | 1533 |